## Reaction thermochemistry, computed (gas phase, 298.15 K, ±0.6 kcal/mol)

| reaction | ΔH (kcal/mol) | Gibbs energy of reaction (kcal/mol) | log10 K |
| --- | --- | --- | --- |
| CC(=CCC#N)S(C)=O + C (methane) = CC (ethane) + CS(=O)C=CCC#N | 4.7 | 4.0 | -2.9 |
| CC(=CCO)N(C)C + O (water) = CN(C)C(C)(O)CCO | -13.0 | -0.5 | 0.4 |
| CC(=CCl)C(F)F + [H][H] (hydrogen) = CC(CCl)C(F)F | -29.8 | -20.4 | 15.0 |
| CC(=CF)OC(F)(F)F + Br (hydrogen bromide) = CC(OC(F)(F)F)C(F)Br | -18.5 | -7.4 | 5.5 |